One bond to hydrogen stretched or pressed, calculated positions (Å) and forces (eV/Å, ±0.009). Atoms in the order of the SMILES, hydrogens last

molecule	bond	relaxed length (Å)	length (Å)	force on H, away from its neighbour (eV/Å)	energy above the relaxed shape (eV)
C=C/C=C(\N)C(=O)OC(F)(F)F	N5–H17	1.01	1.11	-3.33	0.19
C#CC/C=C(/CCO)C1CC1	C3–H13	1.09	1.31	-4.00	0.53
C=C(c1ccc(N)cc1)[C@@H]1CO1	C11–H23	1.08	0.95	6.64	0.38
O=C(CC1CCC1)SCB(O)O	C4–H15	1.10	1.20	-2.57	0.16
C=C[C@H]1C=C[C@@H](CC)C=C1	C7–H19	1.09	1.31	-3.81	0.51
CC(=O)[C@@H]1CC[C@H]([S@](C)=O)C1	C1–H14	1.09	0.96	6.40	0.37

C=C/C=C(\N)C(=O)OC(F)(F)F

Positions:
C1 3.25 -0.93 -0.58
C2 2.22 -0.88 0.28
C3 0.93 -0.33 -0.08
C4 -0.10 -0.19 0.79
N5 -0.09 -0.55 2.13
C6 -1.40 0.37 0.37
O7 -2.30 0.61 1.12
O8 -1.46 0.59 -0.99
C9 -2.60 1.14 -1.50
F10 -3.66 0.38 -1.31
F11 -2.40 1.27 -2.80
F12 -2.84 2.34 -0.99
H13 3.16 -0.55 -1.59
H14 4.20 -1.36 -0.29
H15 2.35 -1.28 1.27
H16 0.78 -0.02 -1.10
H17 -0.92 -0.10 2.71
H18 0.80 -0.47 2.60

Forces:
C1 0.02 0.00 0.00
C2 -0.02 -0.01 0.03
C3 0.04 -0.01 0.00
C4 -0.08 0.08 0.13
N5 -2.42 1.11 1.61
C6 -0.01 -0.02 -0.01
O7 -0.02 0.01 0.00
O8 0.02 0.00 0.00
C9 -0.03 0.01 -0.01
F10 0.02 0.01 0.00
F11 0.00 -0.01 0.01
F12 0.00 0.00 0.00
H13 0.00 0.00 -0.02
H14 0.00 0.00 0.00
H15 0.00 0.01 -0.01
H16 -0.01 0.00 -0.01
H17 2.53 -1.24 -1.78
H18 -0.02 0.06 0.06

C#CC/C=C(/CCO)C1CC1

Positions:
C1 0.96 0.72 3.93
C2 0.38 0.03 3.12
C3 -0.32 -0.76 2.11
C4 -0.84 0.12 1.01
C5 -0.48 0.08 -0.27
C6 -0.98 1.12 -1.24
C7 0.12 2.14 -1.55
O8 0.50 2.88 -0.40
C9 0.52 -0.89 -0.81
C10 0.32 -2.38 -0.67
C11 0.18 -1.73 -2.01
H12 1.46 1.31 4.65
H13 0.50 -1.66 1.63
H14 -1.14 -1.29 2.60
H15 -1.56 0.88 1.32
H16 -1.83 1.65 -0.81
H17 -1.29 0.66 -2.17
H18 0.98 1.63 -1.99
H19 -0.25 2.87 -2.27
H20 0.63 2.25 0.32
H21 1.55 -0.56 -0.76
H22 -0.58 -2.71 -0.19
H23 1.19 -2.99 -0.49
H24 0.95 -1.90 -2.75
H25 -0.82 -1.63 -2.41

Forces:
C1 0.01 0.02 0.02
C2 0.05 -0.17 -0.14
C3 2.15 -2.26 -1.18
C4 0.18 -0.17 -0.08
C5 0.00 -0.01 0.01
C6 0.02 -0.03 -0.03
C7 0.02 0.01 0.00
O8 -0.01 0.00 -0.02
C9 0.01 0.03 -0.03
C10 -0.02 -0.02 -0.04
C11 -0.01 -0.01 -0.01
H12 -0.02 -0.01 -0.01
H13 -2.48 2.74 1.53
H14 0.12 -0.13 -0.06
H15 -0.01 -0.02 0.04
H16 -0.02 0.02 0.01
H17 0.00 0.01 0.02
H18 -0.01 0.01 0.01
H19 0.00 0.00 0.00
H20 0.00 -0.01 0.01
H21 0.00 0.00 0.01
H22 0.01 0.00 -0.01
H23 0.01 -0.01 0.00
H24 0.00 0.01 -0.01
H25 -0.01 0.00 -0.01

C=C(c1ccc(N)cc1)[C@@H]1CO1

Positions:
C1 -1.66 -2.17 0.06
C2 -1.34 -0.92 -0.27
C3 0.02 -0.35 -0.11
C4 1.16 -1.16 -0.18
C5 2.43 -0.63 -0.01
C6 2.60 0.74 0.24
N7 3.88 1.29 0.35
C8 1.47 1.55 0.30
C9 0.20 1.01 0.13
C10 -2.37 0.00 -0.83
C11 -3.43 0.56 0.01
O12 -3.70 -0.50 -0.92
H13 -0.94 -2.84 0.51
H14 -2.66 -2.54 -0.11
H15 1.05 -2.21 -0.40
H16 3.29 -1.27 -0.08
H17 4.58 0.64 0.68
H18 3.91 2.15 0.86
H19 1.58 2.61 0.49
H20 -0.66 1.67 0.19
H21 -2.06 0.58 -1.70
H22 -3.88 1.51 -0.24
H23 -3.46 0.30 0.92

Forces:
C1 -0.02 -0.05 0.02
C2 -0.01 0.04 0.00
C3 0.04 -0.03 0.00
C4 0.01 0.03 0.01
C5 -0.02 0.01 0.00
C6 -0.01 0.00 -0.01
N7 -0.01 -0.01 0.00
C8 0.00 -0.01 0.00
C9 -0.01 0.02 0.00
C10 -0.06 0.02 -0.08
C11 0.21 1.89 -6.14
O12 0.03 -0.07 -0.08
H13 0.00 0.00 -0.01
H14 0.01 0.00 0.00
H15 0.00 -0.02 0.00
H16 0.00 0.00 0.00
H17 0.00 0.00 0.00
H18 0.01 0.00 0.00
H19 0.00 0.01 0.00
H20 0.01 0.00 0.00
H21 0.00 -0.01 0.00
H22 0.03 0.01 -0.09
H23 -0.21 -1.84 6.38

O=C(CC1CCC1)SCB(O)O

Positions:
O1 0.22 -1.16 -0.77
C2 0.31 0.04 -0.69
C3 -0.85 0.93 -0.30
C4 -1.17 0.76 1.17
C5 -1.72 -0.60 1.67
C6 -2.64 0.19 2.63
C7 -2.46 1.42 1.72
S8 1.81 0.92 -0.94
C9 2.98 -0.45 -1.18
B10 2.86 -1.09 -2.63
O11 3.80 -0.89 -3.60
O12 1.81 -1.87 -2.97
H13 -1.71 0.62 -0.91
H14 -0.62 1.97 -0.53
H15 -0.23 1.09 1.84
H16 -1.01 -1.31 2.10
H17 -2.29 -1.09 0.88
H18 -3.66 -0.18 2.77
H19 -2.18 0.34 3.60
H20 -2.37 2.40 2.18
H21 -3.22 1.46 0.94
H22 3.96 -0.01 -0.97
H23 2.76 -1.18 -0.40
H24 4.52 -0.33 -3.31
H25 1.17 -1.92 -2.24

Forces:
O1 -0.01 0.00 0.00
C2 0.02 0.02 0.00
C3 0.06 0.00 0.04
C4 1.79 0.65 1.28
C5 0.07 0.03 0.06
C6 -0.01 0.02 0.02
C7 0.09 0.02 0.06
S8 0.00 0.00 0.00
C9 0.01 -0.01 0.00
B10 0.01 0.00 -0.02
O11 -0.04 -0.02 0.01
O12 -0.01 0.00 0.02
H13 0.01 0.00 0.03
H14 -0.01 0.00 0.00
H15 -2.01 -0.71 -1.43
H16 -0.01 0.00 -0.01
H17 0.01 0.01 -0.02
H18 0.01 0.00 -0.01
H19 0.00 -0.01 -0.02
H20 -0.01 -0.01 -0.01
H21 0.01 -0.01 -0.02
H22 -0.01 0.00 -0.01
H23 0.00 0.00 0.01
H24 0.03 0.02 0.01
H25 0.02 0.00 -0.02

C=C[C@H]1C=C[C@@H](CC)C=C1

Positions:
C1 1.79 3.17 -0.49
C2 1.29 1.96 -0.26
C3 -0.17 1.60 -0.44
C4 -0.32 0.55 -1.50
C5 -0.83 -0.66 -1.29
C6 -1.35 -1.14 0.04
C7 -0.63 -2.42 0.50
C8 0.86 -2.23 0.74
C9 -1.27 -0.06 1.08
C10 -0.76 1.15 0.87
H11 1.15 3.98 -0.82
H12 2.84 3.38 -0.35
H13 1.93 1.15 0.07
H14 -0.68 2.51 -0.77
H15 0.04 0.81 -2.49
H16 -0.89 -1.37 -2.11
H17 -2.41 -1.41 -0.09
H18 -1.11 -2.77 1.42
H19 -0.82 -3.35 -0.40
H20 1.32 -3.16 1.07
H21 1.36 -1.91 -0.17
H22 1.04 -1.48 1.50
H23 -1.67 -0.31 2.06
H24 -0.73 1.87 1.68

Forces:
C1 -0.03 0.00 0.00
C2 0.00 0.01 0.00
C3 -0.01 0.04 -0.01
C4 -0.03 -0.06 0.05
C5 0.02 0.06 0.00
C6 -0.04 -0.15 -0.20
C7 -0.40 -2.22 -2.24
C8 -0.05 -0.17 -0.19
C9 0.03 -0.05 0.06
C10 0.01 0.00 -0.02
H11 0.01 0.00 0.00
H12 0.01 0.00 0.00
H13 0.01 -0.01 0.00
H14 0.01 -0.02 0.01
H15 0.01 0.01 -0.02
H16 -0.01 -0.02 0.00
H17 0.02 0.00 0.01
H18 -0.03 -0.16 -0.13
H19 0.54 2.69 2.65
H20 0.00 0.01 -0.01
H21 -0.01 0.00 0.02
H22 -0.04 0.03 0.03
H23 0.00 0.01 0.00
H24 -0.01 -0.01 -0.01

CC(=O)[C@@H]1CC[C@H]([S@](C)=O)C1

Positions:
C1 -1.48 0.61 2.77
C2 -0.54 -0.07 1.81
O3 -0.47 -1.28 1.73
C4 0.31 0.84 0.94
C5 -0.59 1.59 -0.10
C6 0.11 1.39 -1.45
C7 0.79 0.03 -1.31
S8 -0.49 -1.24 -1.60
C9 0.54 -2.68 -1.31
O10 -0.75 -1.18 -3.07
C11 1.35 0.07 0.11
H12 -0.89 1.12 3.53
H13 -2.13 -0.12 3.24
H14 -2.00 1.28 2.32
H15 0.79 1.56 1.60
H16 -1.58 1.13 -0.13
H17 -0.72 2.64 0.16
H18 0.88 2.15 -1.59
H19 -0.57 1.44 -2.30
H20 1.53 -0.16 -2.08
H21 1.47 -2.58 -1.88
H22 0.72 -2.79 -0.25
H23 -0.03 -3.53 -1.68
H24 1.55 -0.91 0.53
H25 2.28 0.63 0.08

Forces:
C1 3.32 -4.22 2.87
C2 0.05 -0.05 0.09
O3 0.02 -0.03 -0.03
C4 0.01 -0.02 -0.01
C5 0.00 0.03 0.03
C6 0.02 -0.02 0.02
C7 0.00 0.00 -0.01
S8 -0.01 0.00 -0.02
C9 -0.01 -0.01 -0.03
O10 0.00 0.00 0.02
C11 -0.03 0.01 0.00
H12 0.04 -0.10 0.03
H13 0.07 -0.05 0.05
H14 -3.48 4.45 -3.01
H15 0.00 0.00 0.00
H16 -0.02 -0.01 0.00
H17 0.00 -0.01 -0.01
H18 0.01 0.01 0.00
H19 -0.01 0.00 -0.01
H20 0.00 0.00 0.01
H21 0.00 0.00 0.00
H22 0.01 0.00 0.02
H23 0.00 0.01 0.01
H24 0.01 0.00 0.00
H25 0.01 0.00 0.00